# Conformers, computed (gas phase, atoms numbered as in the SMILES, hydrogens last, ±0.1 kcal/mol)

## OB(O)[C@H]1C[C@@H]2CCCC[C@@H]21

conformer: shape, relative energy (kcal/mol)
- 1: H12-O1-B2-O3 180°; O1-B2-O3-H13 -180°; O1-B2-C4-C5 11°, 0.00
- 2: H12-O1-B2-O3 0°; O1-B2-O3-H13 -1°; O1-B2-C4-C5 -9°, 1.40
- 3: H12-O1-B2-O3 -1°; O1-B2-O3-H13 1°; O1-B2-C4-C5 -71°, 1.61
- 4: H12-O1-B2-O3 1°; O1-B2-O3-H13 179°; O1-B2-C4-C5 -157°, 1.76
- 5: H12-O1-B2-O3 -1°; O1-B2-O3-H13 1°; O1-B2-C4-C5 -76°, 3.87

## OB(O)[C@H]1C[C@H]2CCCCC[C@@H]21

- 1: H13-O1-B2-O3 -180°; O1-B2-O3-H14 -1°; O1-B2-C4-C5 -129°, 0.00
- 2: H13-O1-B2-O3 180°; O1-B2-O3-H14 -179°; O1-B2-C4-C5 13°, 1.38
- 3: H13-O1-B2-O3 0°; O1-B2-O3-H14 -1°; O1-B2-C4-C5 -32°, 2.45
- 4: H13-O1-B2-O3 -1°; O1-B2-O3-H14 1°; O1-B2-C4-C5 -61°, 2.48

## OB(O)[C@H]1C[C@@H]2CCCCC[C@H]21

- 1: H13-O1-B2-O3 180°; O1-B2-O3-H14 0°; O1-B2-C4-C5 160°, 0.00
- 2: H13-O1-B2-O3 0°; O1-B2-O3-H14 -179°; O1-B2-C4-C5 174°, 0.18
- 3: H13-O1-B2-O3 -1°; O1-B2-O3-H14 -179°; O1-B2-C4-C5 169°, 0.40
- 4: H13-O1-B2-O3 0°; O1-B2-O3-H14 -2°; O1-B2-C4-C5 -13°, 2.90

## OB(O)[C@H]1C[C@@H]2CCCCC[C@@H]21

- 1: H13-O1-B2-O3 0°; O1-B2-O3-H14 179°; O1-B2-C4-C5 -22°, 0.00
- 2: H13-O1-B2-O3 0°; O1-B2-O3-H14 179°; O1-B2-C4-C5 -161°, 1.43
- 3: H13-O1-B2-O3 179°; O1-B2-O3-H14 -179°; O1-B2-C4-C5 37°, 1.74
- 4: H13-O1-B2-O3 -1°; O1-B2-O3-H14 1°; O1-B2-C4-C5 -74°, 2.64
- 5: H13-O1-B2-O3 0°; O1-B2-O3-H14 -2°; O1-B2-C4-C5 -18°, 4.96